## Calculated conformers of C#C[C@H]1[C@H](C(F)F)[C@H](CC)CC[C@H]2CCCN[C@]21Oc1cc[nH]n1 (gas phase, atoms numbered as in the SMILES, hydrogens last, from a machine-learned potential, ±0.1 kcal/mol)

conformer	shape	ΔE (kcal/mol)
1	C3-C4-C5-F6 -103°; C4-C8-C9-C10 62°; N17-C18-O19-C20 49°; C18-O19-C20-C21 -177°; C12 on C13 axial; O19 on C18 axial; C3 on C18 equatorial; hydrogen bond N17-H···N24 2.27 Å	0.00
2	C3-C4-C5-F6 -65°; C4-C8-C9-C10 98°; N17-C18-O19-C20 175°; C18-O19-C20-C21 178°; C12 on C13 axial; O19 on C18 axial; C3 on C18 equatorial	0.27
3	C3-C4-C5-F6 -65°; C4-C8-C9-C10 -179°; N17-C18-O19-C20 44°; C18-O19-C20-C21 141°; C12 on C13 axial; O19 on C18 axial; C3 on C18 equatorial	1.37
4	C3-C4-C5-F6 -172°; C4-C8-C9-C10 178°; N17-C18-O19-C20 -4°; C18-O19-C20-C21 68°; C12 on C13 axial; O19 on C18 axial; C3 on C18 equatorial	1.72
5	C3-C4-C5-F6 166°; C4-C8-C9-C10 -98°; N17-C18-O19-C20 51°; C18-O19-C20-C21 179°; C12 on C13 axial; O19 on C18 axial; C3 on C18 equatorial; hydrogen bond N17-H···N24 2.27 Å	2.16